**Bond lengths and angles (calculated, isolated molecules, atoms numbered as in the SMILES, hydrogens last)**

**CN(CF)[C@@H]1[C@H](OCCBr)CCC[C@@H]1C(F)(F)F**

bond: length (Å)
C1-N2: 1.453
N2-C3: 1.397
C3-F4: 1.418
N2-C5: 1.457
C5-C6: 1.542
C6-O7: 1.418
O7-C8: 1.408
C8-C9: 1.509
C9-Br10: 1.946
C6-C11: 1.515
C11-C12: 1.525
C12-C13: 1.525
C13-C14: 1.532
C14-C15: 1.513
C15-F16: 1.338
C15-F17: 1.339
C15-F18: 1.344
C14-C5: 1.545

angle: value (degrees)
C1-N2-C3: 114.0
C1-N2-C5: 115.2
C3-N2-C5: 123.0
N2-C3-F4: 114.1
N2-C5-C6: 117.9
N2-C5-C14: 115.0
C6-C5-C14: 107.6
C5-C6-O7: 111.4
C5-C6-C11: 113.7
O7-C6-C11: 109.0
C6-O7-C8: 115.3
O7-C8-C9: 111.1
C8-C9-Br10: 111.6
C6-C11-C12: 109.6

**Oc1cccc(C2CC2)n1**

bond: length (Å)
O1-C2: 1.350
C2:C3: 1.393
C3:C4: 1.383
C4:C5: 1.391
C5:C6: 1.392
C6-C7: 1.479
C7-C8: 1.509
C8-C9: 1.495
C6:N10: 1.343
N10:C2: 1.323
C9-C7: 1.509

angle: value (degrees)
O1-C2-C3: 118.5
O1-C2-N10: 116.9
C3-C2-N10: 124.5
C2-C3-C4: 116.8
C3-C4-C5: 119.9
C4-C5-C6: 118.8
C5-C6-C7: 122.8
C5-C6-N10: 121.8
C7-C6-N10: 115.4
C6-C7-C8: 120.3
C6-C7-C9: 120.4
C8-C7-C9: 59.4
C7-C8-C9: 60.3
C8-C9-C7: 60.3